# Calculated reaction enthalpies from bond strengths (gas phase, 298.15 K, bond dissociation enthalpies in kJ/mol, ±2 kJ/mol)

C#Cc1cccc(OCC2CC2)c1 + [H][H] (hydrogen) -> CC1CC1 (methylcyclopropane) + C#Cc1cccc(O)c1: ΔH -72 kJ/mol
  broken: C-O in C#Cc1cccc(OCC2CC2)c1 275, H-H in [H][H] (hydrogen) 435
  formed: C-H in CC1CC1 (methylcyclopropane) 412, O-H in C#Cc1cccc(O)c1 370